**Electron affinities of radicals, computed (isolated molecules, 298.15 K, machine-learned potential, ±2 kJ/mol)**

radical	anion	electron affinity (kJ/mol)
CN(C)C(CC[NH])C(=O)NCC(F)(F)F	CN(C)C(CC[NH-])C(=O)NCC(F)(F)F	110
CN(C)C(CS)C(=O)NCC[NH]	CN(C)C(CS)C(=O)NCC[NH-]	137
CN(C)[C](CS)C(=O)NCCN	CN(C)[C-](CS)C(=O)NCCN	162
CN(C)[C](CCN)C(=O)NCC(F)(F)F	CN(C)[C-](CCN)C(=O)NCC(F)(F)F	162
CN(C)C[C](CN)C(=O)NCF	CN(C)C[C-](CN)C(=O)NCF	179
CN(C)C(CF)C(=O)N[CH]C=O	CN(C)C(CF)C(=O)N[CH-]C=O	190
CN(C)C(C[S])C(=O)NCCN	CN(C)C(C[S-])C(=O)NCCN	260
CN(C)CC(CN)C(=O)[N]CF	CN(C)CC(CN)C(=O)[N-]CF	309
CN(C)C(CS)C(=O)[N]CCN	CN(C)C(CS)C(=O)[N-]CCN	311
CN(C)C(CCN)C(=O)[N]CC(F)(F)F	CN(C)C(CCN)C(=O)[N-]CC(F)(F)F	329
CN(C)C(CF)C(=O)[N]CC=O	CN(C)C(CF)C(=O)[N-]CC=O	335